A distorted molecule, computed positions (Å), relaxed positions (Å), forces (kJ/mol/Å, ±0.9) and work on the way back, half of force times distance (kJ/mol). Atoms in the order of the SMILES, hydrogens last

## CO[SiH2]OC[C@@H]1CO1

18
positions, relaxed positions, forces, work
C -1.741 0.695 1.585 -1.736 0.680 1.629 359.4 -238.2 585.6 15.6
O -1.645 1.385 0.489 -1.641 1.422 0.418 278.7 270.8 -530.4 24.4
Si -0.191 2.086 -0.079 -0.273 2.164 -0.048 -583.4 435.3 -4.5 40.8
O 0.974 1.117 -0.171 0.964 1.119 -0.273 396.6 -279.8 -267.5 11.4
C 1.027 0.135 -1.235 0.861 -0.004 -1.132 -787.2 -420.8 527.8 121.8
C 1.262 -1.172 -0.368 1.350 -1.220 -0.415 35.5 -196.7 -174.4 10.4
C 0.832 -2.603 -0.696 0.775 -2.533 -0.698 -201.5 473.2 39.3 22.3
O 0.369 -1.929 0.560 0.423 -1.820 0.490 95.9 129.3 -241.1 18.1
H -1.247 1.314 2.509 -1.356 1.261 2.472 -165.0 -111.3 -144.8 14.6
H -1.105 -0.344 1.761 -1.180 -0.252 1.553 -140.4 211.1 -122.3 27.7
H -2.755 0.483 1.655 -2.787 0.462 1.801 -168.9 -60.1 122.6 12.3
H -0.601 3.101 -1.288 -0.636 2.834 -1.307 40.1 -191.5 86.4 24.0
H 0.221 3.128 0.816 0.226 3.093 0.978 29.3 16.4 95.8 7.5
H -0.298 -0.233 -1.539 -0.173 -0.176 -1.446 318.5 156.6 44.6 26.4
H 1.418 0.265 -2.162 1.471 0.172 -2.021 198.0 84.0 -197.6 -12.6
H 2.254 -1.080 -0.053 2.364 -1.164 -0.034 127.5 -24.3 129.6 9.3
H 1.444 -3.402 -0.517 1.370 -3.422 -0.538 133.2 -179.4 13.2 -3.3
H 0.043 -2.578 -1.458 -0.020 -2.614 -1.429 33.6 -74.6 37.7 0.8

Sum of the work: 371.5 kJ/mol. Energy above the relaxed shape: 401.9 kJ/mol